One bond to hydrogen stretched or pressed: calculated positions (Å) and forces (eV/Å, ±0.009); atoms in the order of the SMILES, hydrogens last

molecule	bond	relaxed length (Å)	length (Å)	force on H, away from its neighbour (eV/Å)	energy above the relaxed shape (eV)
NC(=O)C[C@@H](O)Oc1ccccc1	C4–H17	1.088	1.000	3.782	0.152
O/C=C/CC1CCC1	C3–H11	1.087	0.956	6.473	0.371
O=C(/C=C\Br)OCO	C7–H11	1.089	1.198	-2.619	0.159
C=CO[C@@H](/C=C\CC(=O)O)Cc1ccccc1	O10–H26	0.965	1.254	-5.689	1.134
CN(C)CC(=O)/C=C(/O)c1ccc(N)cc1	N14–H30	1.006	1.307	-5.604	1.156
FCC#CC(F)(F)F	C2–H10	1.088	1.001	3.774	0.152

NC(=O)C[C@@H](O)Oc1ccccc1

{"atoms": ["N", "C", "O", "C", "C", "O", "O", "C", "C", "C", "C", "C", "C", "H", "H", "H", "H", "H", "H", "H", "H", "H", "H", "H"],
 "positions": [[-1.788, 3.003, 1.688], [-0.591, 2.827, 1.087], [0.466, 2.976, 1.684], [-0.621, 2.471, -0.383], [0.27, 1.264, -0.646], [1.593, 1.497, -0.314], [-0.314, 0.213, 0.108], [0.104, -1.066, -0.152], [1.19, -1.384, -0.962], [1.505, -2.726, -1.171], [0.768, -3.737, -0.574], [-0.308, -3.402, 0.246], [-0.641, -2.074, 0.456], [-2.638, 2.735, 1.234], [-1.795, 3.167, 2.679], [-0.224, 3.318, -0.94], [-1.55, 2.28, -0.701], [0.248, 0.992, -1.703], [1.586, 1.992, 0.522], [1.803, -0.611, -1.395], [2.351, -2.972, -1.799], [1.028, -4.773, -0.738], [-0.89, -4.179, 0.721], [-1.474, -1.796, 1.085]],
 "forces": [[-0.027, -0.006, -0.021], [0.119, 0.009, -0.044], [-0.008, 0.005, 0.043], [3.301, 0.688, 1.16], [0.068, 0.038, 0.024], [0.023, -0.014, 0.0], [-0.002, -0.018, -0.01], [-0.009, 0.054, 0.009], [-0.005, -0.028, -0.009], [0.038, 0.001, -0.009], [-0.034, -0.013, 0.005], [0.018, -0.019, -0.002], [-0.002, -0.021, -0.001], [0.007, -0.001, 0.011], [-0.001, 0.001, 0.006], [0.058, 0.014, 0.02], [-3.514, -0.735, -1.189], [-0.002, -0.003, 0.0], [-0.007, 0.0, -0.003], [0.007, 0.01, -0.004], [-0.014, 0.008, 0.01], [-0.001, 0.018, 0.002], [-0.002, 0.006, -0.001], [-0.007, 0.004, 0.004]]}

O/C=C/CC1CCC1

{"atoms": ["O", "C", "C", "C", "C", "C", "C", "C", "H", "H", "H", "H", "H", "H", "H", "H", "H", "H", "H", "H"],
 "positions": [[1.89, 3.422, 0.613], [1.645, 2.087, 0.742], [1.466, 1.218, -0.25], [1.167, -0.232, -0.029], [-0.207, -0.621, -0.541], [-1.449, -0.073, 0.197], [-2.133, -1.439, -0.04], [-0.732, -2.048, -0.264], [1.911, 3.641, -0.323], [1.615, 1.796, 1.782], [1.499, 1.53, -1.153], [1.223, -0.456, 1.04], [1.922, -0.852, -0.522], [-0.285, -0.399, -1.608], [-1.224, 0.079, 1.254], [-1.93, 0.82, -0.195], [-2.712, -1.434, -0.962], [-2.745, -1.849, 0.76], [-0.315, -2.433, 0.667], [-0.614, -2.799, -1.043]],
 "forces": [[0.01, 0.024, -0.067], [-0.023, -0.137, 0.172], [-0.22, -1.944, 5.852], [0.035, -0.027, 0.116], [-0.026, 0.01, 0.004], [0.01, -0.018, -0.02], [-0.013, 0.01, 0.0], [0.003, 0.005, -0.027], [0.002, 0.018, 0.036], [-0.001, 0.02, 0.018], [0.229, 2.073, -6.128], [0.0, -0.031, 0.008], [-0.009, 0.003, -0.001], [-0.007, -0.005, -0.001], [-0.004, 0.0, 0.001], [-0.002, -0.001, 0.006], [0.007, -0.003, 0.013], [0.006, 0.005, -0.007], [0.004, -0.004, 0.021], [-0.001, 0.004, 0.005]]}

O=C(/C=C\Br)OCO

{"atoms": ["O", "C", "C", "C", "Br", "O", "C", "O", "H", "H", "H", "H", "H"],
 "positions": [[0.223, -0.207, 1.223], [0.087, -0.182, 0.023], [0.931, -0.87, -0.971], [1.993, -1.637, -0.715], [2.7, -2.051, 0.961], [-0.888, 0.508, -0.596], [-1.777, 1.184, 0.313], [-1.157, 2.22, 0.979], [0.653, -0.729, -2.005], [2.543, -2.097, -1.52], [-2.22, 0.362, 1.063], [-2.548, 1.602, -0.323], [-0.58, 1.821, 1.637]],
 "forces": [[0.015, 0.0, -0.023], [0.056, -0.03, 0.027], [0.028, -0.019, 0.032], [-0.046, 0.028, 0.009], [-0.005, 0.004, -0.01], [-0.099, 0.015, 0.128], [-0.811, -1.574, 1.49], [-0.086, -0.141, -0.027], [-0.008, 0.003, -0.021], [0.015, -0.008, -0.007], [0.948, 1.79, -1.66], [-0.029, -0.061, 0.059], [0.023, -0.007, 0.004]]}

C=CO[C@@H](/C=C\CC(=O)O)Cc1ccccc1

{"atoms": ["C", "C", "O", "C", "C", "C", "C", "C", "O", "O", "C", "C", "C", "C", "C", "C", "C", "H", "H", "H", "H", "H", "H", "H", "H", "H", "H", "H", "H", "H", "H", "H", "H"],
 "positions": [[-3.462, 1.361, 1.125], [-3.588, 0.067, 1.428], [-2.701, -0.938, 1.246], [-1.451, -0.615, 0.636], [-0.503, -1.699, 1.038], [0.8, -1.556, 1.284], [1.566, -0.273, 1.224], [2.738, -0.258, 2.168], [3.193, -1.205, 2.753], [3.264, 0.98, 2.272], [-1.623, -0.537, -0.89], [-0.376, -0.023, -1.551], [-0.098, 1.344, -1.557], [1.091, 1.829, -2.087], [2.022, 0.948, -2.627], [1.751, -0.417, -2.639], [0.559, -0.897, -2.105], [-4.279, 2.02, 1.372], [-2.592, 1.788, 0.653], [-4.485, -0.315, 1.894], [-1.11, 0.353, 1.013], [-0.947, -2.685, 1.094], [1.381, -2.431, 1.541], [1.978, -0.115, 0.22], [0.95, 0.603, 1.424], [4.245, 0.879, 3.047], [-1.87, -1.536, -1.254], [-2.467, 0.117, -1.109], [-0.821, 2.037, -1.142], [1.291, 2.892, -2.082], [2.949, 1.321, -3.039], [2.466, -1.108, -3.064], [0.356, -1.959, -2.105]],
 "forces": [[0.008, 0.03, -0.007], [-0.016, -0.025, 0.015], [0.012, 0.005, -0.008], [-0.001, -0.001, 0.022], [-0.009, 0.037, -0.011], [0.004, -0.007, 0.024], [-0.025, 0.116, -0.085], [0.581, 0.204, 0.408], [-0.051, -0.209, 0.004], [4.02, -0.216, 3.132], [0.003, -0.014, -0.01], [0.012, -0.037, -0.021], [-0.019, 0.039, 0.018], [0.026, 0.012, -0.018], [-0.003, -0.019, 0.011], [-0.001, 0.025, -0.007], [-0.018, 0.029, 0.017], [0.013, -0.01, -0.008], [-0.01, -0.001, 0.005], [0.003, 0.001, -0.001], [-0.002, -0.004, -0.005], [-0.003, -0.021, -0.001], [0.01, -0.006, 0.006], [-0.013, -0.006, 0.005], [-0.018, -0.016, -0.009], [-4.511, 0.128, -3.48], [0.003, 0.019, 0.007], [0.001, -0.006, 0.003], [0.009, -0.014, -0.004], [-0.007, -0.02, 0.003], [-0.001, 0.002, -0.003], [0.002, -0.003, -0.001], [-0.001, -0.014, -0.002]]}

CN(C)CC(=O)/C=C(/O)c1ccc(N)cc1

{"atoms": ["C", "N", "C", "C", "C", "O", "C", "C", "O", "C", "C", "C", "C", "N", "C", "C", "H", "H", "H", "H", "H", "H", "H", "H", "H", "H", "H", "H", "H", "H", "H", "H"],
 "positions": [[0.809, 1.394, -3.304], [1.929, 1.604, -2.401], [2.89, 2.515, -2.998], [1.459, 2.131, -1.133], [0.629, 1.147, -0.31], [-0.31, 1.578, 0.34], [1.074, -0.242, -0.37], [0.511, -1.337, 0.2], [0.953, -2.573, -0.155], [-0.562, -1.43, 1.191], [-1.461, -2.5, 1.131], [-2.477, -2.631, 2.062], [-2.608, -1.701, 3.097], [-3.59, -1.856, 4.069], [-1.69, -0.65, 3.179], [-0.688, -0.514, 2.236], [0.1, 0.695, -2.86], [1.17, 0.97, -4.239], [0.277, 2.331, -3.528], [3.242, 2.103, -3.943], [2.46, 3.508, -3.195], [3.744, 2.634, -2.334], [0.85, 3.039, -1.25], [2.33, 2.39, -0.524], [1.903, -0.409, -1.051], [1.592, -2.473, -0.869], [-1.363, -3.231, 0.342], [-3.17, -3.459, 1.995], [-4.391, -2.392, 3.78], [-3.935, -0.753, 4.68], [-1.766, 0.061, 3.991], [0.006, 0.307, 2.315]],
 "forces": [[-0.014, -0.039, 0.019], [-0.004, 0.029, -0.017], [0.009, -0.041, -0.021], [-0.012, -0.018, 0.013], [-0.007, 0.027, -0.003], [0.012, -0.005, -0.008], [0.012, -0.032, 0.004], [-0.004, 0.037, -0.019], [0.022, -0.003, -0.025], [-0.026, -0.045, -0.013], [0.06, 0.003, 0.013], [-0.077, -0.051, 0.009], [-0.109, 0.404, 0.121], [-0.995, 4.104, 2.696], [0.077, -0.039, -0.057], [0.011, 0.029, 0.056], [0.011, 0.023, -0.01], [0.007, -0.001, -0.01], [-0.006, 0.011, 0.005], [-0.006, 0.006, 0.014], [-0.01, 0.012, 0.0], [0.01, 0.006, 0.01], [0.002, -0.004, -0.002], [0.004, 0.003, 0.005], [-0.007, 0.001, 0.009], [-0.017, -0.004, 0.021], [-0.008, 0.001, 0.001], [-0.004, 0.008, -0.014], [-0.244, 0.234, 0.032], [1.354, -4.66, -2.813], [-0.033, 0.004, -0.011], [-0.009, -0.001, -0.005]]}

FCC#CC(F)(F)F

{"atoms": ["F", "C", "C", "C", "C", "F", "F", "F", "H", "H"],
 "positions": [[-0.077, 0.558, 2.812], [-0.955, 0.11, 1.849], [-0.29, 0.032, 0.551], [0.24, -0.04, -0.525], [0.89, -0.126, -1.833], [0.044, -0.589, -2.754], [1.318, 1.068, -2.242], [1.941, -0.943, -1.801], [-1.792, 0.804, 1.799], [-1.288, -0.794, 2.121]],
 "forces": [[0.06, 0.052, 0.063], [1.128, 3.239, -1.027], [0.041, 0.048, -0.097], [-0.01, 0.002, 0.042], [-0.011, 0.015, -0.01], [0.004, -0.002, -0.003], [-0.001, -0.011, 0.005], [0.005, -0.004, 0.0], [0.02, 0.068, -0.027], [-1.235, -3.407, 1.053]]}